Conformers of NC(=O)NC(=S)NF (computed, isolated molecules, atoms numbered as in the SMILES, hydrogens last, ±0.1 kcal/mol)

| conformer | shape | ΔE (kcal/mol) |
| --- | --- | --- |
| 1 | H9-N1-C2-O3 -178°; N1-C2-N4-C5 -3°; C2-N4-C5-S6 0°; N4-C5-N7-F8 26° | 0.00 |
| 2 | H9-N1-C2-O3 160°; N1-C2-N4-C5 -174°; C2-N4-C5-S6 163°; N4-C5-N7-F8 166°; hydrogen bond N7-H···O3 1.87 Å | 4.00 |
| 3 | H9-N1-C2-O3 -11°; N1-C2-N4-C5 -9°; C2-N4-C5-S6 155°; N4-C5-N7-F8 -51° | 6.13 |
| 4 | H9-N1-C2-O3 172°; N1-C2-N4-C5 3°; C2-N4-C5-S6 6°; N4-C5-N7-F8 176° | 6.47 |
| 5 | H9-N1-C2-O3 -152°; N1-C2-N4-C5 -177°; C2-N4-C5-S6 -147°; N4-C5-N7-F8 36° | 8.89 |